**Computed bonds broken and formed (isolated molecules, 298.15 K, bond dissociation enthalpies in kcal/mol, ±0.6 kcal/mol)**

N#CCC1C=CC(c2ccc(Cl)cc2)C=C1 + methane, C -> CC1C=CC(CC#N)C=C1 + chlorobenzene, Clc1ccccc1: ΔH 5.6 kcal/mol
  broken: C-C in N#CCC1C=CC(c2ccc(Cl)cc2)C=C1 80.0, C-H in methane, C 104.7
  formed: C-C in CC1C=CC(CC#N)C=C1 65.7, C-H in chlorobenzene, Clc1ccccc1 113.4